Relaxed molecules: calculated positions (Å); atoms in the order of the SMILES, hydrogens last

atom  x (Å)   y (Å)   z (Å)
C1    -2.175  1.582   -0.710
C2    -1.280  1.120   0.162
C3    -0.370  -0.029  -0.127
C4    -0.543  -1.152  0.867
O5    -0.500  -2.316  0.551
S6    1.361   0.603   -0.010
C7    2.206   -0.927  -0.418
O8    1.613   0.872   1.425
H9    -2.291  1.136   -1.688
H10   -2.812  2.418   -0.463
H11   -1.175  1.578   1.138
H12   -0.493  -0.413  -1.140
H13   -0.692  -0.845  1.912
H14   1.920   -1.236  -1.421
H15   3.268   -0.693  -0.387
H16   1.965   -1.698  0.308

Bonds of each atom but hydrogen, with their lengths:
C1: C2 1.332, H9 1.081, H10 1.080
C2: C1 1.332, C3 1.494, H11 1.083
C3: C2 1.494, C4 1.510, S6 1.846, H12 1.090
C4: C3 1.510, O5 1.207, H13 1.099
O5: C4 1.207
S6: C3 1.846, C7 1.795, O8 1.482
C7: S6 1.795, H14 1.088, H15 1.088, H16 1.086
O8: S6 1.482

Double bonds: C1=C2, C4=O5, S6=O8

SMILES: C=C[C@H](C=O)[S@](C)=O

atom  x (Å)   y (Å)   z (Å)
C1    2.785   -0.791  -1.036
C2    1.543   -0.285  -0.981
C3    0.716   -0.552  0.174
C4    -0.535  -0.101  0.432
C5    -1.278  0.750   -0.573
N6    -2.192  1.618   -0.087
O7    -1.023  0.666   -1.762
C8    -1.174  -0.399  1.729
O9    -2.116  0.158   2.202
Br10  -0.416  -1.884  2.766
H11   3.175   -1.407  -0.236
H12   3.430   -0.602  -1.881
H13   1.142   0.316   -1.781
H14   1.182   -1.162  0.939
H15   -2.728  2.125   -0.769
H16   -2.509  1.552   0.863

Bonds of each atom but hydrogen, with their lengths:
C1: C2 1.342, H11 1.082, H12 1.080
C2: C1 1.342, C3 1.445, H13 1.078
C3: C2 1.445, C4 1.355, H14 1.084
C4: C3 1.355, C5 1.512, C8 1.476
C5: C4 1.512, N6 1.351, O7 1.219
N6: C5 1.351, H15 1.005, H16 1.004
O7: C5 1.219
C8: C4 1.476, O9 1.192, Br10 1.963
O9: C8 1.192
Br10: C8 1.963

Double bonds: C1=C2, C3=C4, C5=O7, C8=O9

SMILES: C=C/C=C(\C(N)=O)C(=O)Br